Computed geometry (isolated molecules, Å, at the energy minimum)

Nc1ccc2cccc([N+](=O)[O-])c2c1, C10H8N2O2

22
Nc1ccc2cccc([N+](=O)[O-])c2c1
H 3.0233 -1.1249 -0.5913
H 2.1302 3.0157 0.0777
H -1.0864 -3.3851 -0.1540
C -0.7759 -2.3495 -0.1074
C 2.3204 -0.3276 -0.3886
C 0.9590 -0.6601 -0.2214
H -3.7366 -0.9993 0.3069
C -0.0121 0.3514 0.0333
N -3.0525 -1.7289 0.4129
H -3.3399 -2.5873 -0.0247
C 1.8211 1.9864 -0.0193
O -1.5310 2.7813 -0.1054
H 1.2703 -2.7749 -0.4938
H -2.1069 0.7326 0.4084
N -0.3996 2.8195 0.3621
C 0.4911 1.6804 0.1182
C -1.7418 -1.3467 0.1601
C -1.3619 -0.0238 0.2222
C 0.5321 -2.0099 -0.2938
C 2.7517 0.9709 -0.2892
H 3.7947 1.2197 -0.4141
O 0.0508 3.7602 1.0010

Rotational constants (GHz): 1.058, 0.630, 0.402

Nc1cccc2ccc(-c3ccccc3)cc12, C16H13N

30
Nc1cccc2ccc(-c3ccccc3)cc12
C 4.4151 -1.9587 0.1462
H -0.0314 2.7912 -1.5217
C 2.0811 -2.4335 -0.2248
H 1.3083 -3.1140 -0.5563
C -3.0797 2.6904 -0.4950
C -1.7584 2.3095 -0.5677
C -3.7405 0.5242 0.3447
N -0.7721 3.2101 -0.9832
C -0.7026 -1.6133 0.6232
H 5.4494 -2.2714 0.1264
C 2.7480 -0.2786 0.6022
C -2.0110 -1.2122 0.6644
C 1.7308 -1.1483 0.1985
H 4.8502 0.0045 0.8992
C 0.3168 -0.7175 0.2139
H -3.3614 3.6882 -0.8065
H 2.4902 0.7083 0.9622
C 4.0782 -0.6793 0.5752
C -1.3822 0.9958 -0.1509
H -1.1491 4.0079 -1.4685
H -4.4975 -0.1668 0.6894
C -4.0679 1.8005 -0.0308
H 0.7456 1.2415 -0.4689
H 3.6640 -3.8289 -0.5936
H -2.7791 -1.8961 1.0013
C -2.3918 0.0988 0.2856
C 3.4114 -2.8344 -0.2532
H -0.4329 -2.6125 0.9372
C -0.0362 0.5605 -0.1619
H -5.0952 2.1337 0.0133

Rotational constants (GHz): 1.241, 0.256, 0.218

Nc1cccc2ccc(Br)cc12, C10H8BrN

20
Nc1cccc2ccc(Br)cc12
C -0.8302 -0.5928 0.3037
C -2.0086 1.5018 0.4667
H 1.3172 3.1546 -0.8282
H 0.3676 -3.7917 0.2438
H -2.9069 2.0657 0.6743
C 0.3488 -2.7152 0.1642
H -2.9056 -0.3974 0.8688
C 0.3544 0.0916 -0.0745
C -0.8467 2.1891 0.0658
Br 3.1051 -3.0026 -0.4788
C -0.7973 -2.0052 0.4081
H -0.8707 3.2666 -0.0342
C 0.3206 1.5127 -0.2113
C 1.5394 -0.6522 -0.3012
H 2.0540 1.7347 -1.2504
H -1.7038 -2.5251 0.6887
H 2.4679 -0.1543 -0.5372
N 1.4864 2.1988 -0.5605
C 1.5207 -2.0159 -0.1841
C -2.0122 0.1365 0.5763

Rotational constants (GHz): 1.635, 0.368, 0.301

Nc1cccc2ccc(C(=O)O)cc12, C11H9NO2

23
Nc1cccc2ccc(C(=O)O)cc12
C -0.9783 -0.9369 -0.2463
C 0.2659 -0.4720 1.8215
C 0.7310 0.8051 -0.2601
C -1.6831 -1.9614 0.4260
C 0.4545 1.0712 -1.5814
H -0.2464 -1.6987 3.4847
C -0.5479 0.3443 -2.2638
C -1.4056 -2.2258 1.7423
H 1.2026 0.1318 3.5033
C 1.1946 2.1077 -2.3347
O 2.1116 2.7590 -1.5857
H -2.0003 -1.2060 -2.1244
H -2.4346 -2.5249 -0.1091
O 1.0180 2.3676 -3.4989
H 1.5230 1.3568 0.2232
N 1.2591 0.2302 2.5032
C 0.0155 -0.1907 0.4431
H 2.5296 3.3930 -2.1809
H -0.7419 0.5776 -3.3003
C -1.2386 -0.6367 -1.6085
C -0.4382 -1.4812 2.4418
H 1.3508 1.1980 2.2432
H -1.9411 -3.0080 2.2618

Rotational constants (GHz): 1.456, 0.470, 0.356

Nc1cccc2ccc(C3CC3)cc12, C13H13N

27
Nc1cccc2ccc(C3CC3)cc12
H 0.5067 -2.3346 3.5293
C 0.7131 -2.7980 -1.1474
C -0.1697 0.2820 0.7828
C 0.2533 -0.4745 -1.8548
C 0.3913 -1.4543 -0.8405
C -0.3040 1.2198 -0.2148
C 0.8376 -3.7154 -0.1372
H 0.4125 -0.7707 -2.8837
H 0.5797 3.5345 -1.4462
H -1.8456 2.9517 -1.7391
C 0.6694 -3.3302 1.2071
C -0.6868 2.6115 0.1214
C 0.1917 -1.0599 0.5068
H 0.4788 -0.7382 3.1019
H 0.1466 4.6638 -0.0839
C -0.0756 0.8199 -1.5553
H -0.3763 0.5821 1.8020
H -0.1713 1.5416 -2.3562
H 0.8546 -3.0841 -2.1807
N 0.1465 -1.6608 2.8734
H -0.8553 2.7797 1.1760
H 1.0815 -4.7439 -0.3629
H 0.7919 -4.0639 1.9937
C 0.3592 -2.0305 1.5405
C -0.0999 3.7736 -0.6417
H -2.2843 4.0752 -0.3751
C -1.5456 3.4237 -0.8155

Rotational constants (GHz): 1.599, 0.433, 0.350

Nc1cccc2ccc(CO)cc12, C11H11NO

24
Nc1cccc2ccc(CO)cc12
C -1.0179 -0.6900 -1.5405
H 0.1925 1.7988 3.5229
O -1.7470 1.1382 3.1955
C -0.1651 -0.2159 -0.4984
H 2.2180 1.0233 2.3103
C 0.1716 0.5674 1.7796
C 1.2243 -0.0890 -0.7542
C 1.7413 -0.3967 -2.0354
C -0.4817 -0.9787 -2.7763
H 1.2825 -1.0621 -4.0057
H -1.9494 1.8900 2.6345
H -1.7228 0.0715 0.9915
C -0.3499 0.9251 3.1489
C 1.5591 0.6749 1.5247
N -2.3932 -0.7959 -1.3122
H -0.1568 0.1062 3.8421
H 2.8019 -0.2889 -2.2163
C -0.6641 0.1307 0.7829
H -2.6374 -1.1119 -0.3880
C 0.8957 -0.8247 -3.0247
C 2.0675 0.3581 0.2941
H -2.8659 -1.3475 -2.0095
H -1.1311 -1.3364 -3.5652
H 3.1278 0.4534 0.0993

Rotational constants (GHz): 1.470, 0.596, 0.428